Enthalpies of isomers (calculated, isolated molecules, 298.15 K, machine-learned potential, ±0.3 kcal/mol)

C12H11ClO2

isomer: ΔH relative to the lowest isomer listed (kcal/mol)
C=C(/C=C\CC(=O)O)c1ccc(Cl)cc1: 1.8
C=C(/C=C/CC(=O)O)c1ccc(Cl)cc1: 0.0

C3H4ClFO

FC[C@@H]1O[C@H]1Cl: 42.4
F/C=C\OCCl: 41.6
O=C[C@@H](F)CCl: 22.0
O=C(Cl)CCF: 9.3
O=C(F)CCCl: 0.0

C12H19F3N2O4S

C[C@@H]1CCC[C@@H]1S(=O)(=O)[C@@]1(OC(F)(F)F)CCCN1/C=N\O: 3.3
C[C@@H]1CCC[C@@H]1S(=O)(=O)[C@]1(OC(F)(F)F)CCCN1/C=N/O: 2.1
C[C@@H]1CCC[C@@H]1S(=O)(=O)[C@@]1(OC(F)(F)F)CCCN1/C=N/O: 1.5
C[C@@H]1CCC[C@H]1S(=O)(=O)[C@@]1(OC(F)(F)F)CCCN1/C=N/O: 0.0